## Bond dissociation enthalpy by substituent, computed (isolated molecules, 298.15 K, ±0.5 kcal/mol)

substituent     molecule                   product                             bond dissociation enthalpy (kcal/mol)
aminomethyl     C=CC1CCN(CN)CC1            C=CC1C[CH]N(CN)CC1 + [H]            92.1
nitro           C=CC1CCN([N+](=O)[O-])CC1  C=CC1C[CH]N([N+](=O)[O-])CC1 + [H]  92.9
formyl          C=CC1CCN(C=O)CC1           C=CC1C[CH]N(C=O)CC1 + [H]           93.7
acetamido       C=CC1CCN(NC(C)=O)CC1       C=CC1C[CH]N(NC(C)=O)CC1 + [H]       94.3
methylsulfonyl  C=CC1CCN(S(C)(=O)=O)CC1    C=CC1C[CH]N(S(C)(=O)=O)CC1 + [H]    96.0

substituent      molecule                     product                            bond dissociation enthalpy (kcal/mol)
dimethylamino    CN(C)c1c[nH]c2cc(F)ccc12     CN(C)C1=C[N]c2cc(F)ccc21 + [H]     80.1
methoxy          COc1c[nH]c2cc(F)ccc12        COC1=C[N]c2cc(F)ccc21 + [H]        83.9
ethyl            CCc1c[nH]c2cc(F)ccc12        CCC1=C[N]c2cc(F)ccc21 + [H]        89.6
H                Fc1ccc2cc[nH]c2c1            Fc1ccc2c(c1)[N]C=C2 + [H]          91.9
trifluoromethyl  Fc1ccc2c(C(F)(F)F)c[nH]c2c1  Fc1ccc2c(c1)[N]C=C2C(F)(F)F + [H]  95.0

substituent  molecule            product                     bond dissociation enthalpy (kcal/mol)
formyl       N#Cc1cccc(C=O)n1    N#Cc1[c]ccc(C=O)n1 + [H]    115.1
vinyl        C=Cc1cccc(C#N)n1    C=Cc1cc[c]c(C#N)n1 + [H]    115.1
cyclopropyl  N#Cc1cccc(C2CC2)n1  N#Cc1[c]ccc(C2CC2)n1 + [H]  115.1
bromo        N#Cc1cccc(Br)n1     N#Cc1[c]ccc(Br)n1 + [H]     115.5
chloro       N#Cc1cccc(Cl)n1     N#Cc1[c]ccc(Cl)n1 + [H]     115.7